**Geometry of Sc1cocc1-c1ccccc1, C10H8OS (computed, gas phase, Å, at the energy minimum)**

20
Sc1cocc1-c1ccccc1 C10H8OS
H 2.34 -0.60 2.79
C -0.33 1.25 0.70
H -0.90 -2.82 -0.15
C -0.92 -2.03 -0.87
H 0.58 1.60 -2.48
C 0.06 -0.04 0.33
C 1.20 1.21 2.56
C 1.03 -0.70 1.10
H -1.75 -1.29 -3.85
H -0.07 2.87 2.08
C -0.87 -0.19 -2.12
C 0.24 1.87 1.81
O -1.45 -2.34 -2.09
H 1.64 1.69 3.42
H 1.35 -1.69 0.80
C -1.39 -1.21 -2.84
C 1.59 -0.08 2.21
S -0.72 1.45 -2.73
C -0.56 -0.72 -0.82
H -1.08 1.77 0.12

Rotational constants (GHz): 1.493, 0.581, 0.441